A distorted molecule: calculated positions (Å) and forces (meV/Å, ±9); atoms in the order of the SMILES, hydrogens last

**ClC[C@H]1CCN=N1**

Energy above the relaxed shape: 1925 meV

atom x y z Fx Fy Fz
Cl1 0.995 -0.623 1.963 -641 -219 2034
C2 1.637 -0.070 0.504 2368 -6191 -2863
C3 0.640 0.320 -0.479 -2639 -891 820
C4 -0.635 -0.607 -0.630 569 1692 2280
C5 -1.710 0.171 0.153 -1113 1621 -3174
N6 -1.012 1.578 0.294 -9209 -217 2809
N7 0.106 1.592 0.075 7416 450 -2879
H8 2.324 -1.069 0.048 -2095 2466 1005
H9 2.417 0.567 0.575 1935 2632 845
H10 1.061 0.445 -1.419 999 761 -1579
H11 -0.459 -1.517 -0.129 265 -1266 247
H12 -0.894 -0.747 -1.626 -354 -254 -1713
H13 -1.886 -0.174 1.156 -235 -47 234
H14 -2.754 0.353 -0.486 2733 -537 1932